Enthalpies of isomers, calculated (isolated molecules, 298.15 K)

C5H13BN2O2 (±1.9 kJ/mol)

isomer: enthalpy above the lowest of these (kJ/mol)
C/N=C(\CN(C)C)B(O)O: 186
N[C@H]1CCCCN1B(O)O: 0
NN[C@H]1CCC[C@H]1B(O)O: 176
N[C@]1(B(O)O)CCCNC1: 91
C[C@H]1NCNC[C@H]1B(O)O: 103

C13H21N5O4S (±1.4 kJ/mol)

COC(=O)CN(C)[C@H]1C[C@H](S(=O)(=O)c2nnn[nH]2)C[C@H]2CC[C@@H]21: 15
COC(=O)CN(C)[C@H]1C[C@H](S(=O)(=O)c2nnn[nH]2)C[C@H]2CC[C@H]21: 22
COC(=O)CN(C)[C@H]1C[C@H](S(=O)(=O)c2nnn[nH]2)C[C@@H]2CC[C@@H]21: 0
COC(=O)CN(C)[C@H]1C[C@H](S(=O)(=O)c2nnn[nH]2)C[C@@H]2CC[C@H]21: 26

C18H26NO3PS (±4 kJ/mol)

CP(C)O[C@H](Cc1cccc2ccccc12)C(C)(C)CS(N)(=O)=O: 0
CO[C@]12CCCCS[C@]1(NC(=O)c1ccc(P(C)C)cc1)OCC2: 139

C13H13ClO (±1 kJ/mol)

C=C[C@H]1CC[C@H](c2ccc(Cl)cc2)C1=O: 0
C=C[C@H]1CC[C@@H](c2ccc(Cl)cc2)C1=O: 2

C5H10BrNO (±1.5 kJ/mol)

NC[C@H](Br)C[C@@H]1CO1: 181
ON1CCC(Br)CC1: 193
CC[C@H](Br)NC(C)=O: 0
O[C@H]1CCC[C@@H](Br)N1: 30
CN1CCO[C@H](Br)C1: 128
CC(=O)C[C@H](Br)CN: 57
CN(C)C[C@H](Br)C=O: 147
CC(=O)[C@H](CN)CBr: 70
NCC[C@H](Br)[C@H]1CO1: 184
CC(C)C[C@H](Br)N=O: 273
OC1CCN(Br)CC1: 153
C[C@H]1CN(Br)CCO1: 182

C13H21F5 (±1.2 kJ/mol)

CC(C)(C)[C@H]1CCCC[C@H]1C(F)(F)CC(F)(F)F: 1
CC(C)(C)[C@H]1CCCC[C@@H]1C(F)(F)CC(F)(F)F: 0